## Tautomeric equilibria, computed (isolated molecules, 298.15 K, ±0.03 eV)

tautomer A: tautomer B; ΔH (A to B) (eV); ΔG (A to B) (eV); B at equilibrium (%)
O=C(Cc1ccccc1)C1CCCNCC1: OC(=Cc1ccccc1)C1CCCNCC1; 0.308; 0.320; <1
O=C(Cc1ccccc1)C1CCCNCC1: OC(Cc1ccccc1)=C1CCCNCC1; 0.353; 0.371; <1